Deprotonation enthalpies, computed (isolated molecules, 298.15 K, ±0.5 kcal/mol)

COC(=O)C1CCC(=O)C(S)C1:

ion formed: atom, deprotonation enthalpy (kcal/mol)
COC(=O)C1CCC(=O)C([S-])C1: S, 337.6
COC(=O)C1CCC(=O)[C-](S)C1: C, 351.5
COC(=O)[C-]1CCC(=O)C(S)C1: C, 355.9

CCC(Br)CCO:

CCC(Br)CC[O-]: O, 366.5

CS(=O)C(=O)C1CC1:

CS(=O)C(=O)[C-]1CC1: C, 361.4
[CH2-]S(=O)C(=O)C1CC1: C, 366.3

C#Cc1ncc(N(C)C)cn1:

[C-]#Cc1ncc(N(C)C)cn1: C, 372.1

C=CC(OC(=O)CS)c1ccco1:

C=CC(OC(=O)C[S-])c1ccco1: S, 343.1
C=CC(OC(=O)[CH-]S)c1ccco1: C, 354.8